Computed deprotonation enthalpies (gas phase, 298.15 K, from a machine-learned potential, ±0.5 kcal/mol):

CC(=O)c1cccc(C(=O)CC(=O)O)c1

| ion formed | atom | deprotonation enthalpy (kcal/mol) |
| --- | --- | --- |
| CC(=O)c1cccc(C(=O)[CH-]C(=O)O)c1 | C | 321.5 |
| CC(=O)c1cccc(C(=O)CC(=O)[O-])c1 | O | 330.3 |
| [CH2-]C(=O)c1cccc(C(=O)CC(=O)O)c1 | C | 348.6 |

Nc1ccc(Br)nc1

| ion formed | atom | deprotonation enthalpy (kcal/mol) |
| --- | --- | --- |
| [NH-]c1ccc(Br)nc1 | N | 354.3 |

CC(=O)NC1CCCCC1C

| ion formed | atom | deprotonation enthalpy (kcal/mol) |
| --- | --- | --- |
| CC(=O)[N-]C1CCCCC1C | N | 357.9 |
| [CH2-]C(=O)NC1CCCCC1C | C | 376.2 |

N#CC(O)Cc1ccccc1

| ion formed | atom | deprotonation enthalpy (kcal/mol) |
| --- | --- | --- |
| N#CC([O-])Cc1ccccc1 | O | 352.3 |
| N#C[C-](O)Cc1ccccc1 | C | 371.8 |

O=C(O)N1CCC(c2ccccc2)CC1

| ion formed | atom | deprotonation enthalpy (kcal/mol) |
| --- | --- | --- |
| O=C([O-])N1CCC(c2ccccc2)CC1 | O | 342.9 |